**Electron affinities of radicals, computed (gas phase, 298.15 K, from a machine-learned potential, ±2 kJ/mol)**

radical	anion	electron affinity (kJ/mol)
N[CH]C(=O)NCCF	N[CH-]C(=O)NCCF	96
CC(=O)CC([NH])CC(C)(C)C	CC(=O)CC([NH-])CC(C)(C)C	128
CCNC(=O)[CH]ON=O	CCNC(=O)[CH-]ON=O	166
CC(=O)[CH]C(N)CC(C)(C)C	CC(=O)[CH-]C(N)CC(C)(C)C	194
[CH2]C(=O)CC(N)CC(C)(C)C	[CH2-]C(=O)CC(N)CC(C)(C)C	204
COc1cncc(C[O])c1	COc1cncc(C[O-])c1	233
CC[N]C(=O)OCCc1ccccc1	CC[N-]C(=O)OCCc1ccccc1	268
Fc1ccnc([S])c1	Fc1ccnc([S-])c1	273
NCC(=O)[N]CCF	NCC(=O)[N-]CCF	297
CC[N]C(=O)CON=O	CC[N-]C(=O)CON=O	299